Bonds broken and formed (calculated, gas phase, 298.15 K, bond dissociation enthalpies in kJ/mol, from a machine-learned potential, ±2 kJ/mol)

CC(=O)OC1CCC(Oc2ccccc2)CC1 + F (hydrogen fluoride) -> FC1CCC(Oc2ccccc2)CC1 + CC(=O)O (acetic acid): ΔH 10.2 kJ/mol
  broken: C-O in CC(=O)OC1CCC(Oc2ccccc2)CC1 379.6, F-H in F (hydrogen fluoride) 570.3
  formed: C-F in FC1CCC(Oc2ccccc2)CC1 482.4, O-H in CC(=O)O (acetic acid) 457.3

CCc1cccc2cc(CO)[nH]c12 + Cl (hydrogen chloride) -> CCc1cccc2cc(Cl)[nH]c12 + CO (methanol): ΔH 55.4 kJ/mol
  broken: C-C in CCc1cccc2cc(CO)[nH]c12 451.1, Cl-H in Cl (hydrogen chloride) 431.1
  formed: C-Cl in CCc1cccc2cc(Cl)[nH]c12 425.2, C-H in CO (methanol) 401.6

CCCNC(=O)Cc1ccccc1 + O (water) -> O=C(Cc1ccccc1)NCO + CC (ethane): ΔH 32.2 kJ/mol
  broken: C-C in CCCNC(=O)Cc1ccccc1 346.8, O-H in O (water) 496.4
  formed: C-O in O=C(Cc1ccccc1)NCO 388.2, C-H in CC (ethane) 422.8